A relaxed molecule, computed positions (Å). Atoms in no particular order

H1: at (1.094, -0.867, 1.792)
H2: at (-2.835, -1.819, -0.636)
C3: at (1.244, 1.248, 1.437)
H4: at (1.397, 1.938, 0.609)
H5: at (1.271, 0.575, -1.687)
H6: at (-0.517, 0.201, -3.350)
H7: at (2.243, -0.412, 0.533)
N8: at (-1.765, -0.824, -2.079)
C9: at (0.214, -0.447, -0.108)
H10: at (-1.106, 1.558, 1.313)
C11: at (1.254, -0.199, 0.945)
C12: at (0.374, 0.040, -1.403)
S13: at (-0.258, 1.718, 2.335)
C14: at (-1.913, -1.290, -0.837)
C15: at (-0.966, -1.129, 0.170)
C16: at (-0.629, -0.170, -2.340)
H17: at (2.051, 1.404, 2.151)
H18: at (-1.151, -1.527, 1.158)

Bonds of each atom but hydrogen, with their lengths:
C3: H4 1.089, C11 1.528, S13 1.812, H17 1.089
N8: C14 1.335, C16 1.337
C9: C11 1.501, C12 1.393, C15 1.391
C11: H1 1.091, C3 1.528, H7 1.092, C9 1.501
C12: H5 1.082, C9 1.393, C16 1.389
S13: C3 1.812, H10 1.338
C14: H2 1.082, N8 1.335, C15 1.392
C15: C9 1.391, C14 1.392, H18 1.081
C16: H6 1.082, N8 1.337, C12 1.389

Aromatic bonds: N8:C14, N8:C16, C9:C12, C9:C15, C12:C16, C14:C15

SMILES: SCCc1ccncc1

Atoms in the order of the SMILES: S13, C3, C11, C9, C15, C14, N8, C16, C12